**Tautomeric equilibria, calculated (gas phase, 298.15 K, machine-learned potential, ±2 kJ/mol)**

tautomer A: tautomer B | ΔH (A to B) (kJ/mol) | ΔG (A to B) (kJ/mol) | B at equilibrium (%)
CCc1cc(N(C)C)[nH]n1: CCc1cc(N(C)C)n[nH]1 | -8.0 | -8.0 | 96
CCc1cc(N=C(C)O)n[nH]1: CCc1cc(NC(C)=O)[nH]n1 | -24.6 | -27.6 | >99
C=C(O)N=c1cc(CC)[nH][nH]1: CCc1cc(NC(C)=O)[nH]n1 | -176.2 | -179.5 | >99
CC=C1C=C(N=C(C)O)NN1: CCc1cc(NC(C)=O)[nH]n1 | -167.3 | -169.9 | >99
CCC1=NNC(=NC(C)=O)C1: CCc1cc(NC(C)=O)[nH]n1 | -54.9 | -56.5 | >99